Relaxed molecules, calculated positions (Å). Atoms in the order of the SMILES, hydrogens last

atom	x (Å)	y (Å)	z (Å)
N1	-2.589	1.729	3.568
C2	-2.017	1.503	2.586
C3	-1.315	1.259	1.379
C4	-0.918	2.092	0.381
C5	-0.267	1.264	-0.579
C6	-0.313	-0.007	-0.092
C7	0.196	-1.294	-0.572
C8	1.237	-1.310	-1.651
C9	1.620	-1.687	-0.252
O10	-0.952	-0.026	1.111
H11	-1.081	3.154	0.343
H12	0.163	1.568	-1.516
H13	-0.530	-2.095	-0.576
H14	1.586	-0.358	-2.024
H15	1.168	-2.091	-2.391
H16	2.205	-0.979	0.315
H17	1.808	-2.726	-0.033

Bonds of each atom but hydrogen, with their lengths:
N1: C2 1.159
C2: N1 1.159, C3 1.417
C3: C2 1.417, C4 1.359, O10 1.362
C4: C3 1.359, C5 1.425, H11 1.075
C5: C4 1.425, C6 1.362, H12 1.075
C6: C5 1.362, C7 1.465, O10 1.362
C7: C6 1.465, C8 1.499, C9 1.511, H13 1.081
C8: C7 1.499, C9 1.499, H14 1.080, H15 1.078
C9: C7 1.511, C8 1.499, H16 1.079, H17 1.078
O10: C3 1.362, C6 1.362

Triple bond: N1#C2
Aromatic bonds: C3:C4, C3:O10, C4:C5, C5:C6, C6:O10

SMILES: N#Cc1ccc(C2CC2)o1

atom	x (Å)	y (Å)	z (Å)
C1	0.766	3.318	-0.942
C2	0.346	2.537	0.052
C3	0.542	1.046	0.097
C4	1.598	0.765	1.147
O5	1.395	0.183	2.185
C6	-0.770	0.318	0.366
C7	-0.638	-1.210	0.326
C8	-0.085	-1.700	-0.980
C9	1.059	-2.371	-1.086
C10	-1.988	-1.843	0.590
F11	-2.880	-1.540	-0.367
F12	-1.907	-3.176	0.642
F13	-2.508	-1.433	1.752
H14	0.608	4.386	-0.921
H15	1.271	2.905	-1.805
H16	-0.161	2.976	0.906
H17	0.970	0.732	-0.860
H18	2.599	1.168	0.911
H19	-1.500	0.637	-0.380
H20	-1.147	0.615	1.345
H21	0.006	-1.538	1.143
H22	-0.660	-1.462	-1.868
H23	1.646	-2.620	-0.211
H24	1.434	-2.693	-2.047

Bonds of each atom but hydrogen, with their lengths:
C1: C2 1.332, H14 1.080, H15 1.082
C2: C1 1.332, C3 1.505, H16 1.086
C3: C2 1.505, C4 1.515, C6 1.524, H17 1.094
C4: C3 1.515, O5 1.207, H18 1.105
O5: C4 1.207
C6: C3 1.524, C7 1.534, H19 1.091, H20 1.090
C7: C6 1.534, C8 1.501, C10 1.514, H21 1.091
C8: C7 1.501, C9 1.330, H22 1.084
C9: C8 1.330, H23 1.083, H24 1.081
C10: C7 1.514, F11 1.343, F12 1.336, F13 1.337
F11: C10 1.343
F12: C10 1.336
F13: C10 1.337

Double bonds: C1=C2, C4=O5, C8=C9

SMILES: C=C[C@@H](C=O)C[C@H](C=C)C(F)(F)F